Geometry, computed (isolated molecules, Å, at the energy minimum)

**O=[N+]([O-])c1ccc(-c2ccc([C@@H]3CO3)o2)cc1, C12H9NO4**

26
O=[N+]([O-])c1ccc(-c2ccc([C@@H]3CO3)o2)cc1 C12H9NO4
H -0.239 -1.922 -2.108
C 0.102 0.150 1.716
O 1.054 2.759 -4.080
H 0.065 0.370 3.861
C 0.827 2.621 -2.683
C -0.043 -0.296 3.021
H -0.086 4.458 -3.506
H 0.285 -0.008 -3.998
H -1.046 2.909 -3.798
H -0.709 -3.568 2.410
H 1.508 3.171 -2.045
C 0.264 0.105 -2.929
C 0.512 1.253 -2.249
C -0.484 -2.535 2.195
H -0.451 -2.771 0.076
O -0.731 -3.298 4.780
O -0.368 -1.294 5.517
O 0.423 1.046 -0.908
C -0.044 -0.733 0.641
N -0.489 -2.111 4.616
C -0.335 -1.633 3.239
C -0.004 -0.887 -1.939
H 0.330 1.188 1.525
C 0.105 -0.271 -0.727
C -0.109 3.376 -3.525
C -0.338 -2.078 0.898

Rotational constants (GHz): 1.882, 0.173, 0.160

**O=[N+]([O-])c1ccc(-c2ccc(O)o2)cc1, C10H7NO4**

22
O=[N+]([O-])c1ccc(-c2ccc(O)o2)cc1 C10H7NO4
O -0.114 -4.798 1.178
H -0.364 -3.384 -0.728
O 0.300 -3.804 3.057
H -0.449 0.938 -2.912
C -0.027 -0.051 -0.108
C -0.259 1.599 -2.085
N 0.078 -3.798 1.855
C 0.217 -0.124 1.268
H 0.400 4.515 0.619
O 0.149 2.354 -0.025
C 0.253 -1.350 1.915
C 0.042 -2.502 1.176
C 0.077 3.406 -0.863
C -0.204 -2.464 -0.190
H 0.441 -1.423 2.975
H -0.274 3.672 -2.990
C -0.237 -1.237 -0.826
H -0.428 -1.196 -1.888
C -0.062 1.224 -0.792
C -0.170 3.025 -2.139
H 0.380 0.782 1.830
O 0.251 4.616 -0.326

Rotational constants (GHz): 2.287, 0.254, 0.228

**O=[N+]([O-])c1ccc(-c2ccccc2)o1, C10H7NO3**

21
O=[N+]([O-])c1ccc(-c2ccccc2)o1 C10H7NO3
C -0.279 -0.665 0.281
O 1.232 4.040 0.345
C -1.012 -1.325 2.483
O 1.816 4.311 -1.739
C 0.259 0.336 -0.627
C 0.566 0.328 -1.962
H -0.424 -2.188 -1.233
C -0.495 -0.361 1.627
H 1.403 2.007 -3.221
C 1.059 1.623 -2.279
H -1.720 -3.342 2.677
H 0.454 -0.502 -2.636
C -1.317 -2.595 2.008
H -1.176 -1.081 3.523
C -1.103 -2.901 0.667
N 1.377 3.651 -0.804
C 1.009 2.306 -1.108
H -1.338 -3.887 0.292
O 0.533 1.561 -0.097
H -0.258 0.626 1.996
C -0.587 -1.944 -0.193

Rotational constants (GHz): 2.114, 0.358, 0.306

**O=[N+]([O-])c1ccc(CCO)o1, C6H7NO4**

18
O=[N+]([O-])c1ccc(CCO)o1 C6H7NO4
C 0.290 1.793 -1.109
O 0.095 -0.441 -0.990
H 0.246 2.788 -1.512
C 0.596 -0.000 0.201
O -1.123 -0.435 2.594
C 0.819 -1.031 1.241
H 1.097 1.965 0.983
O -0.852 -0.678 -3.419
C -0.491 -1.483 1.885
C 0.726 1.357 0.178
C -0.072 0.656 -1.750
H -1.153 -1.902 1.124
H -0.283 -2.258 2.619
O -0.717 1.474 -3.747
H 1.467 -0.614 2.010
H 1.321 -1.892 0.797
H -1.383 0.241 1.964
N -0.585 0.461 -3.070

Rotational constants (GHz): 2.512, 0.616, 0.557

**O=[N+]([O-])c1ccc(OC(F)(F)F)o1, C5H2F3NO4**

15
O=[N+]([O-])c1ccc(OC(F)(F)F)o1 C5H2F3NO4
O 0.836 2.200 -2.798
C -1.437 0.688 -0.502
C 0.414 -0.269 0.224
O 1.474 -0.914 0.758
H -2.453 1.003 -0.650
N -0.268 1.996 -2.321
O 0.784 0.517 -0.795
C 1.232 -1.746 1.810
O -1.322 2.498 -2.689
F 2.385 -2.254 2.169
C -0.921 -0.224 0.470
H -1.461 -0.758 1.228
F 0.700 -1.097 2.838
F 0.404 -2.729 1.479
C -0.366 1.091 -1.223

Rotational constants (GHz): 2.528, 0.377, 0.348

**O=[N+]([O-])c1ccc(S)o1, C4H3NO3S**

12
O=[N+]([O-])c1ccc(S)o1 C4H3NO3S
S -2.431 -0.603 1.715
O 1.817 0.886 -2.318
H 0.566 -1.583 1.950
C 0.308 -0.958 1.115
C 1.154 -0.526 0.053
C 0.361 0.254 -0.720
C -0.918 -0.406 0.885
H 2.192 -0.741 -0.118
N 0.668 0.991 -1.909
O -0.898 0.340 -0.259
H -2.597 0.691 2.020
O -0.221 1.655 -2.416

Rotational constants (GHz): 3.861, 0.819, 0.678